**Tautomeric equilibria (calculated, isolated molecules, 298.15 K, ±1.4 to 3 kJ/mol)**

tautomer A	tautomer B	ΔH (A to B) (kJ/mol)	ΔG (A to B) (kJ/mol)
CSCC(=O)c1cccc(Cc2ccccc2)c1	CSC=C(O)c1cccc(Cc2ccccc2)c1	29	28
CC(C)C1CC(Br)C(=O)O1	CC(C)C1CC(Br)=C(O)O1	99	97
CN(C)C(O)C(=O)OCBr	CN(C)C(=O)C(O)OCBr	-30	-33
CN(C)C(O)C(=O)OCBr	CN(C)C(O)=C(O)OCBr	93	92
CCC1CNC1=O	CCC1=C(O)NC1	132	131
CCC1CNC1=O	CCC1CN=C1O	66	68
CS(=O)C(O)C=C[N+](=O)[O-]	CS(=O)C(O)C=C=[N+]([O-])O	157	155
CS(=O)CNC(=O)CS(C)=O	CS(=O)C=C(O)NCS(C)=O	63	68
CS(=O)CNC(=O)CS(C)=O	CS(=O)CN=C(O)CS(C)=O	36	41
CC(=O)NCC(N)CCc1ccccc1	C=C(O)NCC(N)CCc1ccccc1	103	110
CC(=O)NCC(N)CCc1ccccc1	CC(O)=NCC(N)CCc1ccccc1	50	56
NC(=O)c1cccc2cc(N)[nH]c12	NC(=O)c1cccc2c1N=C(N)C2	0	1
NC(=O)c1cccc2cc(N)[nH]c12	N=C1Cc2cccc(C(=N)O)c2N1	68	70
NC(=O)c1cccc2cc(N)[nH]c12	N=C1Cc2cccc(C(N)=O)c2N1	14	14
NC(=O)c1cccc2cc(N)[nH]c12	N=C1CC2=CC=CC(C(=N)O)C2=N1	200	200
COC(C)CCOC(C)=O	C=C(O)OCCC(C)OC	110	111
NCc1ccc(O)nn1	NCc1ccc(=O)[nH]n1	-26	-26
CC(=O)OC(=O)Cc1ccc(C)cc1	C=C(O)OC(O)=Cc1ccc(C)cc1	170	172
CC(=O)OC(=O)Cc1ccc(C)cc1	CC(=O)OC(O)=Cc1ccc(C)cc1	60	60
CC(=O)OC(=O)Cc1ccc(C)cc1	C=C(O)OC(=O)Cc1ccc(C)cc1	80	83
Oc1cc(Cc2ccccc2)ccn1	O=c1cc(Cc2ccccc2)cc[nH]1	0	0